Relaxed molecules: calculated positions (Å); atoms in the order of the SMILES, hydrogens last

**CC(=O)C/C(CP(C)C)=N/O**

atom x y z
C1 0.362 2.390 -2.950
C2 0.582 2.240 -1.470
O3 1.637 2.502 -0.936
C4 -0.587 1.685 -0.670
C5 -0.465 0.186 -0.624
C6 0.556 -0.411 0.285
P7 -0.060 -0.435 2.039
C8 -1.200 -1.868 1.942
C9 1.393 -1.254 2.805
N10 -1.256 -0.457 -1.399
O11 -1.054 -1.848 -1.316
H12 -0.356 3.194 -3.123
H13 1.299 2.623 -3.446
H14 -0.076 1.478 -3.355
H15 -1.534 1.949 -1.137
H16 -0.536 2.084 0.342
H17 1.440 0.230 0.280
H18 0.830 -1.415 -0.035
H19 -1.545 -2.111 2.947
H20 -2.068 -1.603 1.339
H21 -0.721 -2.742 1.501
H22 2.240 -0.570 2.805
H23 1.669 -2.168 2.278
H24 1.157 -1.499 3.840
H25 -1.705 -2.179 -1.938

Angles: C1–C2–O3 123°, C1–C2–C4 116°, O3–C2–C4 121°, C2–C4–C5 108°, C4–C5–C6 118°, C4–C5–N10 116°, C6–C5–N10 126°, C5–C6–P7 111°, C6–P7–C8 100°, C6–P7–C9 98°, C8–P7–C9 100°, C5–N10–O11 112°

C5=N10 Z: C6 and O11 on the same side

**CC[C@@H](C)c1ccc(Cl)cc1**

atom x y z
C1 -0.832 -0.277 2.441
C2 -0.737 1.015 1.643
C3 -0.994 0.823 0.147
C4 -0.997 2.166 -0.581
C5 0.001 -0.126 -0.480
C6 -0.416 -1.313 -1.078
C7 0.492 -2.188 -1.668
C8 1.840 -1.865 -1.657
Cl9 2.984 -2.942 -2.387
C10 2.289 -0.691 -1.066
C11 1.367 0.169 -0.485
H12 -0.675 -0.096 3.502
H13 -1.815 -0.735 2.320
H14 -0.087 -0.999 2.107
H15 -1.461 1.740 2.024
H16 0.250 1.465 1.781
H17 -1.984 0.372 0.036
H18 -0.031 2.662 -0.478
H19 -1.193 2.035 -1.645
H20 -1.758 2.828 -0.167
H21 -1.469 -1.563 -1.082
H22 0.161 -3.104 -2.132
H23 3.344 -0.458 -1.066
H24 1.723 1.082 -0.027

Angles: C1–C2–C3 113°, C2–C3–C4 111°, C2–C3–C5 112°, C4–C3–C5 111°, C3–C5–C6 121°, C3–C5–C11 121°, C6–C5–C11 118°, C5–C6–C7 121°, C6–C7–C8 119°, C7–C8–Cl9 120°, C7–C8–C10 121°, Cl9–C8–C10 119°, C8–C10–C11 119°, C5–C11–C10 121°

C3 [C@@H]: H17, C4, C5 clockwise seen from C2

**O=[N+]([O-])N1CC[C@@H](F)C1**

atom x y z
O1 -1.757 0.035 -2.310
N2 -1.406 -0.764 -1.456
O3 -1.940 -1.834 -1.199
N4 -0.280 -0.449 -0.752
C5 0.151 0.949 -0.761
C6 1.161 0.949 0.380
C7 0.535 0.004 1.388
F8 -0.491 0.683 2.041
C9 -0.079 -1.101 0.547
H10 0.576 1.209 -1.725
H11 -0.693 1.609 -0.557
H12 1.328 1.935 0.803
H13 2.113 0.538 0.045
H14 1.216 -0.365 2.150
H15 0.591 -1.953 0.443
H16 -1.024 -1.444 0.961

Angles: O1–N2–O3 126°, O1–N2–N4 117°, O3–N2–N4 117°, N2–N4–C5 117°, N2–N4–C9 118°, C5–N4–C9 113°, N4–C5–C6 101°, C5–C6–C7 103°, C6–C7–F8 108°, C6–C7–C9 105°, F8–C7–C9 108°, N4–C9–C7 103°

C7 [C@@H]: H14, F8, C9 clockwise seen from C6

**CC#C[C@@H]1C=C1C(=O)O**

atom x y z
C1 -2.549 -0.720 -1.970
C2 -1.238 -0.681 -1.330
C3 -0.155 -0.646 -0.799
C4 1.145 -0.609 -0.163
C5 1.320 -1.168 1.233
C6 1.340 0.122 1.137
C7 1.408 1.410 1.828
O8 1.613 1.541 3.005
O9 1.219 2.436 0.981
H10 -2.984 0.276 -2.024
H11 -3.231 -1.358 -1.412
H12 -2.470 -1.111 -2.982
H13 1.985 -0.671 -0.846
H14 1.326 -2.062 1.827
H15 1.272 3.239 1.514

Angles: C1–C2–C3 180°, C2–C3–C4 180°, C3–C4–C5 120°, C3–C4–C6 121°, C5–C4–C6 51°, C4–C5–C6 64°, C4–C6–C5 65°, C4–C6–C7 147°, C5–C6–C7 147°, C6–C7–O8 124°, C6–C7–O9 112°, O8–C7–O9 124°